## Calculated tautomeric equilibria (isolated molecules, 298.15 K, ±0.016 eV)

{"tautomer_a": "CCCC(F)=C(O)O", "tautomer_b": "CCCC(F)C(=O)O", "delta_h_a_to_b_ev": -1.082, "delta_g_a_to_b_ev": -1.050}